C54 fullerenes with a closed shell (machine-learned potential, ±0.17 eV), calculated

cage         pairs of pentagons that share an edge  roundness (shortest over longest axis)  energy above the lowest C54 cage with a closed shell (eV)
C54 no. 520  7                                      0.78                                    3.04
C54 no. 255  8                                      0.77                                    2.82
C54 no. 313  9                                      0.78                                    4.22
C54 no. 555  7                                      0.82                                    2.58
C54 no. 47   12                                     0.58                                    7.96
C54 no. 389  7                                      0.78                                    2.58
C54 no. 19   13                                     0.59                                    8.29
C54 no. 575  6                                      0.85                                    1.48
C54 no. 477  8                                      0.77                                    3.44
C54 no. 89   11                                     0.66                                    6.62
C54 no. 200  10                                     0.66                                    5.90
C54 no. 222  10                                     0.67                                    5.78
C54 no. 41   12                                     0.62                                    6.90
C54 no. 329  7                                      0.78                                    2.67
C54 no. 402  8                                      0.80                                    3.30
C54 no. 482  8                                      0.75                                    4.08
C54 no. 400  9                                      0.70                                    5.43
C54 no. 314  8                                      0.80                                    3.19
C54 no. 407  10                                     0.62                                    5.76
C54 no. 504  9                                      0.66                                    6.20

* * *

Isomers of C60 with a closed shell (machine-learned potential, ±4 kcal/mol)

| cage | pairs of pentagons that share an edge | roundness (shortest over longest axis) | energy above the lowest C60 cage with a closed shell (kcal/mol) |
| --- | --- | --- | --- |
| C60 no. 1578 | 5 | 0.76 | 118.6 |
| C60 no. 1777 | 5 | 0.79 | 120.6 |
| C60 no. 1634 | 5 | 0.78 | 120.7 |
| C60 no. 1627 | 6 | 0.75 | 130.7 |
| C60 no. 1423 | 7 | 0.74 | 151.8 |
| C60 no. 1626 | 7 | 0.72 | 168.1 |
| C60 no. 184 | 9 | 0.66 | 189.5 |
| C60 no. 763 | 8 | 0.67 | 195.8 |
| C60 no. 978 | 8 | 0.64 | 221.2 |
| C60 no. 241 | 10 | 0.59 | 235.1 |
| C60 no. 619 | 11 | 0.63 | 253.0 |
| C60 no. 96 | 12 | 0.53 | 288.9 |